Electron affinities of radicals, calculated (isolated molecules, 298.15 K, ±2 kJ/mol)

radical                  anion                     electron affinity (kJ/mol)
C=CS(=O)(=O)[CH]CC(N)=O  C=CS(=O)(=O)[CH-]CC(N)=O  249.7
C=CS(=O)(=O)C[CH]C(N)=O  C=CS(=O)(=O)C[CH-]C(N)=O  229.2
C=CS(=O)(=O)CCC([NH])=O  C=CS(=O)(=O)CCC([NH-])=O  328.5